Conformers of CN(C)C[P@](C)[C@@H]1C[C@H]2C[C@@H]2CCCS1 (computed, isolated molecules, atoms numbered as in the SMILES, hydrogens last, ±0.4 kJ/mol)

conformer,shape,relative energy (kJ/mol)
1,C1-N2-C4-P5 -166°; N2-C4-P5-C6 -171°; C4-P5-C7-C8 -58°,0.00
2,C1-N2-C4-P5 -166°; N2-C4-P5-C6 -171°; C4-P5-C7-C8 -61°,14.44
3,C1-N2-C4-P5 61°; N2-C4-P5-C6 -101°; C4-P5-C7-C8 -176°,18.91
4,C1-N2-C4-P5 -93°; N2-C4-P5-C6 57°; C4-P5-C7-C8 -59°,19.47